# Bonds broken and formed, computed (isolated molecules, 298.15 K, bond dissociation enthalpies in kJ/mol, ±2 kJ/mol)

Oc1ncc(Cl)cn1 + hydrogen ([H][H]) -> water (O) + Clc1cncnc1; broken O-C in Oc1ncc(Cl)cn1 494.5, H-H in hydrogen ([H][H]) 435.4; formed O-H in water (O) 496.4, C-H in Clc1cncnc1 460.0; ΔH 929.9 - 956.4 = -26.5 kJ/mol

FCC#CCC(F)F + methane (C) -> CC(F)F + CC#CCF; broken C-C in FCC#CCC(F)F 348.6, C-H in methane (C) 438.0; formed C-C in CC(F)F 406.2, C-H in CC#CCF 382.6; ΔH 786.6 - 788.8 = -2.2 kJ/mol

CC#CCC(=N)OCCCO + ammonia (N) -> NCO + CC#CCC(=N)OCC; broken C-C in CC#CCC(=N)OCCCO 382.2, N-H in ammonia (N) 448.6; formed C-N in NCO 368.7, C-H in CC#CCC(=N)OCC 429.4; ΔH 830.8 - 798.1 = 32.7 kJ/mol